# Effects of one substituent (calculated, gas phase, 298.15 K, from a machine-learned potential, ±0.6 kcal/mol)

## Addition of hydrogen cyanide to the carbonyl group with C#N

substituent: molecule; product; reaction enthalpy (kcal/mol)
acetamido: CC(=O)NCC(=O)CC(N)=O; CC(=O)NCC(O)(C#N)CC(N)=O; -15.0
methoxy: COCC(=O)CC(N)=O; COCC(O)(C#N)CC(N)=O; -14.8
carbamoyl: NC(=O)CC(=O)CC(N)=O; N#CC(O)(CC(N)=O)CC(N)=O; -14.7
fluoro: NC(=O)CC(=O)CF; N#CC(O)(CF)CC(N)=O; -14.5
mercapto: NC(=O)CC(=O)CS; N#CC(O)(CS)CC(N)=O; -14.3
amino: NCC(=O)CC(N)=O; N#CC(O)(CN)CC(N)=O; -13.9
vinyl: C=CCC(=O)CC(N)=O; C=CCC(O)(C#N)CC(N)=O; -13.9
bromo: NC(=O)CC(=O)CBr; N#CC(O)(CBr)CC(N)=O; -13.7
phenyl: NC(=O)CC(=O)Cc1ccccc1; N#CC(O)(CC(N)=O)Cc1ccccc1; -13.6
4-methylphenyl: Cc1ccc(CC(=O)CC(N)=O)cc1; Cc1ccc(CC(O)(C#N)CC(N)=O)cc1; -13.6
4-aminophenyl: NC(=O)CC(=O)Cc1ccc(N)cc1; N#CC(O)(CC(N)=O)Cc1ccc(N)cc1; -13.6
dimethylamino: CN(C)CC(=O)CC(N)=O; CN(C)CC(O)(C#N)CC(N)=O; -13.3
hydroxy: NC(=O)CC(=O)CO; N#CC(O)(CO)CC(N)=O; -12.6
methyl: CCC(=O)CC(N)=O; CCC(O)(C#N)CC(N)=O; -12.6
acetoxy: CC(=O)OCC(=O)CC(N)=O; CC(=O)OCC(O)(C#N)CC(N)=O; -12.5
H: CC(=O)CC(N)=O; CC(O)(C#N)CC(N)=O; -12.5
ethyl: CCCC(=O)CC(N)=O; CCCC(O)(C#N)CC(N)=O; -12.3
benzyl: NC(=O)CC(=O)CCc1ccccc1; N#CC(O)(CCc1ccccc1)CC(N)=O; -12.2
isopropyl: CC(C)CC(=O)CC(N)=O; CC(C)CC(O)(C#N)CC(N)=O; -11.4
sulfooxy: NC(=O)CC(=O)COS(=O)(=O)O; N#CC(O)(COS(=O)(=O)O)CC(N)=O; -8.3

## Bond dissociation enthalpy

substituent: molecule; product; bond dissociation enthalpy (kcal/mol)
2-hydroxyethyl: COC(=O)CC(CN)CCO; [CH2]C(CCO)CC(=O)OC + [NH2]; 84.7
bromo: COC(=O)CC(Br)CN; [CH2]C(Br)CC(=O)OC + [NH2]; 85.3
methylthio: COC(=O)CC(CN)SC; [CH2]C(CC(=O)OC)SC + [NH2]; 85.8
isopropenyl: C=C(C)C(CN)CC(=O)OC; [CH2]C(CC(=O)OC)C(=C)C + [NH2]; 86.1
formyl: COC(=O)CC(C=O)CN; [CH2]C(C=O)CC(=O)OC + [NH2]; 86.4
H: COC(=O)CCCN; [CH2]CCC(=O)OC + [NH2]; 86.7
dihydroxyboryl: COC(=O)CC(CN)B(O)O; [CH2]C(CC(=O)OC)B(O)O + [NH2]; 87.7
hydroxy: COC(=O)CC(O)CN; [CH2]C(O)CC(=O)OC + [NH2]; 88.0

## Hydrolysis of the C(=O)-O bond with O

substituent: molecule; product; reaction enthalpy (kcal/mol)
allyl: C=CCCC(=O)OC(C=C)CC; C=CC(O)CC + C=CCCC(=O)O; 3.2
H: C=CC(CC)OC(C)=O; C=CC(O)CC + CC(=O)O; 3.3
ethyl: C=CC(CC)OC(=O)CCC; C=CC(O)CC + CCCC(=O)O; 3.4
isopropyl: C=CC(CC)OC(=O)CC(C)C; C=CC(O)CC + CC(C)CC(=O)O; 3.5
cyanomethyl: C=CC(CC)OC(=O)CCC#N; C=CC(O)CC + N#CCCC(=O)O; 4.1
methylthio: C=CC(CC)OC(=O)CSC; C=CC(O)CC + CSCC(=O)O; 4.3